# Electron affinities of radicals (computed, isolated molecules, 298.15 K, ±0.5 kcal/mol)

radical: anion; electron affinity (kcal/mol)
COC1OCCC1[N]O: COC1OCCC1[N-]O; 14.5
COC1OCCC1N[O]: COC1OCCC1N[O-]; 16.3